Computed conformers of N[C@]1(/C=N\O)C[C@H](C(=O)c2nccnn2)CN1 (gas phase, atoms numbered as in the SMILES, hydrogens last, machine-learned potential, ±0.1 kcal/mol)

conformer,shape,relative energy (kcal/mol)
1,H18-N1-C2-C3 153°; N1-C2-C3-N4 178°; C3-N4-O5-H21 -179°; C6-C7-C8-O9 -25°; C7-C8-C10-N11 -168°; hydrogen bond N17-H···O5 2.11 Å,0.00
2,H18-N1-C2-C3 63°; N1-C2-C3-N4 -64°; C3-N4-O5-H21 180°; C6-C7-C8-O9 8°; C7-C8-C10-N11 162°,0.79
3,H18-N1-C2-C3 170°; N1-C2-C3-N4 -177°; C3-N4-O5-H21 178°; C6-C7-C8-O9 -97°; C7-C8-C10-N11 175°; hydrogen bond N17-H···O5 2.21 Å,1.24
4,H18-N1-C2-C3 167°; N1-C2-C3-N4 178°; C3-N4-O5-H21 -179°; C6-C7-C8-O9 -78°; C7-C8-C10-N11 -24°; hydrogen bond N17-H···O5 2.12 Å,1.85
5,H18-N1-C2-C3 -56°; N1-C2-C3-N4 -64°; C3-N4-O5-H21 179°; C6-C7-C8-O9 14°; C7-C8-C10-N11 -26°,2.14